Computed geometry (isolated molecules, Å, at the energy minimum):

Nc1cc(O)cc(/N=N/[C@@H](/C=N\O)C(=O)c2ccsc2)c1, C13H12N4O3S

33
C13H12N4O3S
H -2.28 -1.83 -4.05
O -2.05 -2.68 1.97
C -1.53 -1.05 -1.45
H -0.61 -1.75 0.39
H 3.00 0.20 1.57
S -2.74 -4.80 -2.06
C 0.94 2.63 0.39
C -1.23 -0.91 0.05
H -2.46 -3.13 2.71
C 1.77 3.72 0.61
H -3.16 0.01 0.63
O -1.38 -0.12 -2.20
C 1.42 1.37 0.75
C -2.17 -3.48 -1.14
H 3.64 4.45 1.34
C -2.51 -0.83 0.82
O 1.40 4.99 0.28
N 4.73 2.16 2.16
N 0.67 0.17 0.56
N -0.53 0.36 0.26
H -3.07 -4.33 -4.43
C 3.49 2.31 1.54
H 5.14 1.25 2.05
C 2.67 1.20 1.31
H 0.52 4.96 -0.11
C -2.01 -2.36 -1.92
H -0.04 2.73 -0.06
H -2.01 -3.59 -0.08
H 5.39 2.89 1.97
C 3.03 3.57 1.19
N -2.93 -1.62 1.74
C -2.35 -2.60 -3.29
C -2.76 -3.88 -3.51

Rotational constants (GHz): 0.592, 0.112, 0.108

CC(C)c1sncc1[C@@H](O)c1cccnn1, C11H13N3OS

29
C11H13N3OS
C -0.35 0.40 1.46
H 1.63 1.74 2.84
N 0.48 0.15 -2.48
H 2.76 -1.01 1.90
C 1.82 1.57 1.77
C -2.58 0.85 1.12
C -0.78 -2.28 -2.42
H 1.34 0.16 0.25
C -0.57 -0.04 -1.70
C 0.33 -2.01 -3.22
H 1.21 -1.85 1.73
C 1.14 0.28 1.31
H -1.24 -3.26 -2.43
H 1.51 -0.83 3.14
H 0.75 -2.76 -3.87
H 0.54 1.96 -1.71
S -1.18 0.09 2.93
H 1.44 2.42 1.21
H -2.09 -1.38 -0.96
H -1.95 1.52 -1.34
O -0.04 2.20 -0.97
N 0.94 -0.84 -3.26
C -1.25 -1.26 -1.62
H -3.48 1.15 0.60
C -1.29 0.82 0.54
C -1.00 1.18 -0.89
N -2.68 0.48 2.38
H 2.90 1.49 1.63
C 1.68 -0.93 2.06

Rotational constants (GHz): 0.761, 0.350, 0.323

C=C[C@@H](OC)O/C=C/[SiH3], C6H12O2Si

21
C6H12O2Si
H 2.51 -0.02 1.60
H 0.58 -0.18 -0.77
H 3.90 -2.32 -0.13
O -1.83 -0.40 0.18
H 4.58 -0.15 -0.82
H 2.71 -1.21 -1.90
O 0.08 0.59 1.09
C -1.80 1.51 -1.77
C -1.20 1.74 -0.60
H -1.76 1.23 1.41
C -1.23 0.79 0.56
Si 3.40 -1.01 -0.61
H -1.75 2.24 -2.57
H -0.65 2.65 -0.42
H -1.10 -1.60 1.71
C -2.05 -1.28 1.27
H -2.35 0.60 -1.95
C 2.22 -0.26 0.59
H -2.66 -0.80 2.04
H -2.58 -2.14 0.87
C 0.97 0.02 0.22

Rotational constants (GHz): 2.072, 0.673, 0.587

C=C[C@@H](OC)O/C=C\[SiH3], C6H12O2Si

21
C6H12O2Si
H 0.85 -0.70 -1.90
H 0.39 -1.94 0.68
C 0.58 2.30 -0.02
H -3.00 -1.64 0.12
C -0.32 -1.14 0.43
C -0.14 1.19 0.19
H -3.47 -1.32 1.89
H 0.78 -2.45 -1.54
Si 2.43 2.30 0.05
H -1.22 1.14 0.13
H 2.92 1.98 1.40
H 2.99 1.31 -0.89
H -1.14 -0.81 2.42
O -0.82 -1.33 -0.85
H 0.01 3.20 -0.24
O 0.50 0.03 0.50
C -1.44 -1.09 1.42
H 2.92 3.64 -0.33
C 0.19 -1.57 -1.81
C -2.71 -1.36 1.12
H -0.31 -1.74 -2.76

Rotational constants (GHz): 2.397, 0.731, 0.625

N#Cc1cnc(Sc2c[nH]nn2)c(C(=O)O)n1, C8H4N6O2S

21
C8H4N6O2S
C -2.10 -1.09 1.98
N 1.15 2.92 -0.00
H 1.15 4.12 -2.82
C 0.76 -2.47 0.24
N 1.72 3.61 -0.94
H -1.74 -2.88 2.34
C -0.40 -0.05 0.37
N 1.95 -4.77 0.06
N 0.89 3.61 -2.00
C 1.41 -3.75 0.16
H -1.02 2.77 -2.47
N 0.66 -0.19 -0.43
H 2.09 -1.49 -1.14
O -2.74 -0.08 2.10
C 1.23 -1.39 -0.49
C -0.89 -1.16 1.10
C -0.05 2.45 -0.47
N -0.31 -2.35 1.03
S -1.15 1.53 0.52
O -2.40 -2.22 2.61
C -0.23 2.90 -1.75

Rotational constants (GHz): 0.674, 0.293, 0.213

C=C(C)C[C@@H](Cl)c1cccs1, C9H11ClS

22
C9H11ClS
H 1.46 0.22 1.36
H 0.00 -1.09 -2.94
C -3.05 0.27 1.06
H -4.10 0.42 0.91
C 1.18 1.16 -0.58
C 1.93 -1.25 -1.04
C -0.60 0.53 1.10
H 2.22 1.49 -0.62
H -0.34 -1.32 2.17
Cl 1.15 2.50 1.77
C 1.02 -0.10 -1.38
H 2.97 -0.94 -1.07
C -1.02 -0.62 1.72
C 0.11 -0.19 -2.36
S -1.93 1.43 0.49
H 0.56 1.95 -0.99
C -2.43 -0.77 1.70
H 1.74 -1.62 -0.03
C 0.81 0.96 0.89
H 1.79 -2.08 -1.73
H -2.96 -1.60 2.13
H -0.54 0.64 -2.58

Rotational constants (GHz): 0.936, 0.739, 0.534